## Reaction enthalpies from bond strengths, computed (gas phase, 298.15 K, bond dissociation enthalpies in kJ/mol, machine-learned potential, ±3 kJ/mol)

C=CCOC(=O)CCC#N + methane, C → C=C(C)COC(=O)CCC#N + hydrogen, [H][H]
Broken: C-H in C=CCOC(=O)CCC#N 460.5, C-H in methane, C 438.0
Formed: C-C in C=C(C)COC(=O)CCC#N 426.2, H-H in hydrogen, [H][H] 435.4
ΔH = 898.5 - 861.6 = 36.9 kJ/mol

N#CCOC(=O)C(N)Cc1ccccc1 + chlorine, ClCl → N#CCOC(=O)C(N)C(Cl)c1ccccc1 + hydrogen chloride, Cl
Broken: C-H in N#CCOC(=O)C(N)Cc1ccccc1 382.1, Cl-Cl in chlorine, ClCl 242.0
Formed: C-Cl in N#CCOC(=O)C(N)C(Cl)c1ccccc1 312.6, H-Cl in hydrogen chloride, Cl 431.1
ΔH = 624.1 - 743.7 = -119.6 kJ/mol

CS(=O)(=O)c1ccc2ccc(C(=O)O)cc2n1 + chlorine, ClCl → CS(=O)(=O)c1cc(Cl)c2ccc(C(=O)O)cc2n1 + hydrogen chloride, Cl
Broken: C-H in CS(=O)(=O)c1ccc2ccc(C(=O)O)cc2n1 473.0, Cl-Cl in chlorine, ClCl 242.0
Formed: C-Cl in CS(=O)(=O)c1cc(Cl)c2ccc(C(=O)O)cc2n1 401.9, H-Cl in hydrogen chloride, Cl 431.1
ΔH = 715.0 - 833.0 = -118.0 kJ/mol